Computed forces (±0.009 eV/Å), one bond to hydrogen stretched or pressed. Atoms in the order of the SMILES, hydrogens last

molecule	bond	relaxed length (Å)	length (Å)	force on H, away from its neighbour (eV/Å)	energy above the relaxed shape (eV)
CC(=O)C/C=C\C(=O)OCN	C4–H16	1.09	1.20	-2.74	0.16
O=P(O)(O)OCc1ccc(F)cc1	O3–H14	0.96	0.88	5.27	0.19